Computed geometry (isolated molecules, Å, at the energy minimum)

26
C10H13NO2
C 3.230 -2.513 0.752
H -1.009 3.396 -0.033
H -2.369 2.135 1.650
H 2.294 -3.680 2.117
H -2.266 3.162 -1.233
C -0.094 0.887 -0.040
C -2.829 2.559 0.759
H 3.967 -1.717 0.757
H -1.621 -1.192 -2.905
H -2.572 1.010 -2.328
H -3.633 1.892 0.449
C -0.100 -1.112 -1.397
H 2.671 -2.165 2.653
H -3.265 3.521 1.024
C -1.190 -0.614 -2.099
C -1.726 0.627 -1.772
C -1.185 1.394 -0.739
H 0.329 -2.070 -1.646
C -1.796 2.714 -0.357
O 2.126 -0.199 1.323
C 1.621 -0.826 0.419
H 3.570 -3.346 0.146
H 0.356 1.453 0.766
C 0.448 -0.355 -0.364
O 2.065 -2.026 0.019
N 2.975 -2.937 2.079
SMILES: CCc1cccc(C(=O)OCN)c1

16
C6H8ClF
H -1.769 0.551 -1.232
C -1.435 0.480 -0.192
H -2.249 0.883 0.412
C -0.168 1.309 0.008
C -1.225 -0.966 0.150
F 2.149 1.326 -0.530
C -0.025 -1.522 0.334
H 2.021 -1.329 -0.286
C 1.247 -0.747 0.209
C 1.008 0.546 -0.547
H 0.822 0.276 -1.591
H 0.063 -2.566 0.601
H -2.107 -1.587 0.246
Cl 1.910 -0.419 1.851
H 0.006 1.496 1.067
H -0.247 2.269 -0.498
SMILES: F[C@@H]1CCC=C[C@@H]1Cl

16
C6H8ClF
H 0.433 1.320 -1.889
H 2.173 1.151 -0.003
C -0.113 -0.789 1.333
C 0.215 0.967 -0.882
C -1.287 -0.547 0.447
H -1.786 0.349 -1.441
C -0.905 -0.042 -0.936
H -0.302 -1.320 2.256
F -0.475 -1.153 -1.664
Cl -2.390 0.665 1.205
H 1.935 -0.635 1.687
H -0.138 1.819 -0.298
C 1.455 0.363 -0.234
H -1.890 -1.446 0.338
H 1.953 -0.311 -0.935
C 1.121 -0.392 1.016
SMILES: F[C@@H]1CCC=C[C@H]1Cl